## Conformers (calculated, gas phase, atoms numbered as in the SMILES, hydrogens last, ±0.004 eV)

### CC(=O)NC(=O)COC(C)=O

conformer,shape,energy above the lowest (eV)
1,C1-C2-N4-C5 0°; C2-N4-C5-O6 0°; N4-C5-C7-O8 -2°; C5-C7-O8-C9 180°; C7-O8-C9-C10 -180°,0.000
2,C1-C2-N4-C5 179°; C2-N4-C5-O6 177°; N4-C5-C7-O8 -178°; C5-C7-O8-C9 74°; C7-O8-C9-C10 -173°,0.009
3,C1-C2-N4-C5 -1°; C2-N4-C5-O6 -5°; N4-C5-C7-O8 -17°; C5-C7-O8-C9 -79°; C7-O8-C9-C10 -178°,0.010

### CC(=O)NC(=O)Cc1ccc(C#N)cc1

conformer,shape,energy above the lowest (eV)
1,C1-C2-N4-C5 178°; C2-N4-C5-O6 176°; N4-C5-C7-C8 -79°; C5-C7-C8-C9 -58°,0.000
2,C1-C2-N4-C5 -1°; C2-N4-C5-O6 1°; N4-C5-C7-C8 -44°; C5-C7-C8-C9 -71°,0.038
3,C1-C2-N4-C5 1°; C2-N4-C5-O6 -2°; N4-C5-C7-C8 -86°; C5-C7-C8-C9 119°,0.043
4,C1-C2-N4-C5 3°; C2-N4-C5-O6 0°; N4-C5-C7-C8 -74°; C5-C7-C8-C9 -62°,0.043

### CC(=O)NC(=O)Cc1ccco1

conformer,shape,energy above the lowest (eV)
1,C1-C2-N4-C5 0°; C2-N4-C5-O6 1°; N4-C5-C7-C8 44°; C5-C7-C8-C9 103°,0.000
2,C1-C2-N4-C5 0°; C2-N4-C5-O6 2°; N4-C5-C7-C8 30°; C5-C7-C8-C9 -108°,0.003
3,C1-C2-N4-C5 180°; C2-N4-C5-O6 170°; N4-C5-C7-C8 -72°; C5-C7-C8-C9 107°,0.074

### CC(=O)NC(C)=O

conformer,shape,energy above the lowest (eV)
1,C1-C2-N4-C5 0°; C2-N4-C5-C6 -180°,0.000
2,C1-C2-N4-C5 180°; C2-N4-C5-C6 179°,0.268

### CC(=O)NCC(=O)[C@H]1CO1

conformer,shape,energy above the lowest (eV)
1,C1-C2-N4-C5 170°; C2-N4-C5-C6 -70°; N4-C5-C6-O7 -32°; C5-C6-C8-C9 -55°,0.000
2,C1-C2-N4-C5 177°; C2-N4-C5-C6 -167°; N4-C5-C6-O7 -5°; C5-C6-C8-C9 -55°,0.015
3,C1-C2-N4-C5 -179°; C2-N4-C5-C6 -171°; N4-C5-C6-O7 -6°; C5-C6-C8-C9 -56°,0.015
4,C1-C2-N4-C5 178°; C2-N4-C5-C6 -99°; N4-C5-C6-O7 -119°; C5-C6-C8-C9 153°,0.156
5,C1-C2-N4-C5 3°; C2-N4-C5-C6 -179°; N4-C5-C6-O7 -7°; C5-C6-C8-C9 -58°,0.177

### CC(=O)NCC(=O)[N+](=O)[O-]

conformer,shape,energy above the lowest (eV)
1,C1-C2-N4-C5 171°; C2-N4-C5-C6 -70°; N4-C5-C6-O7 -11°; C5-C6-N8-O9 11°,0.000
2,C1-C2-N4-C5 177°; C2-N4-C5-C6 -53°; N4-C5-C6-O7 146°; C5-C6-N8-O9 145°,0.014
3,C1-C2-N4-C5 -180°; C2-N4-C5-C6 -180°; N4-C5-C6-O7 0°; C5-C6-N8-O9 179°,0.027
4,C1-C2-N4-C5 -13°; C2-N4-C5-C6 -76°; N4-C5-C6-O7 3°; C5-C6-N8-O9 -4°,0.180
5,C1-C2-N4-C5 -1°; C2-N4-C5-C6 -179°; N4-C5-C6-O7 1°; C5-C6-N8-O9 179°,0.195